Enthalpies of homolysis, computed (isolated molecules, 298.15 K, some bonds left out, ±2 kJ/mol)

**c1nc2c(o1)CCN2**

bond: radicals formed; enthalpy of homolysis (kJ/mol)
C-H: [CH]1CNc2ncoc21 + hydrogen atom, [H]; 337
C-H: [CH]1Cc2ocnc2N1 + hydrogen atom, [H]; 384
N-H: c1nc2c(o1)CC[N]2 + hydrogen atom, [H]; 337

**COC(=O)N1CCC(F)C1**

C-O: methyl radical, [CH3] + [O]C(=O)N1CCC(F)C1; 363
C-O: methoxy radical, C[O] + O=[C]N1CCC(F)C1; 416
C-N: CO[C]=O + FC1CC[N]C1; 402
C-F: COC(=O)N1C[CH]CC1 + fluorine atom, [F]; 476
C-H: [CH2]OC(=O)N1CCC(F)C1 + hydrogen atom, [H]; 415
C-H: COC(=O)N1[CH]CC(F)C1 + hydrogen atom, [H]; 389
C-H: COC(=O)N1C[CH]C(F)C1 + hydrogen atom, [H]; 419
C-H: COC(=O)N1CC[C](F)C1 + hydrogen atom, [H]; 422
C-H: COC(=O)N1[CH]C(F)CC1 + hydrogen atom, [H]; 381

**O=S(=O)(O)OCc1ccc(F)cc1**

O-S: O=[S](=O)OCc1ccc(F)cc1 + hydroxyl radical, [OH]; 389
O-S: O=[S](=O)O + [O]Cc1ccc(F)cc1; 357
C-O: [O]S(=O)(=O)O + [CH2]c1ccc(F)cc1; 327
C-C: [CH2]OS(=O)(=O)O + Fc1cc[c]cc1; 441
C-F: O=S(=O)(O)OCc1cc[c]cc1 + fluorine atom, [F]; 529
O-H: [O]S(=O)(=O)OCc1ccc(F)cc1 + hydrogen atom, [H]; 459
C-H: O=S(=O)(O)O[CH]c1ccc(F)cc1 + hydrogen atom, [H]; 374
C-H: O=S(=O)(O)OCc1[c]cc(F)cc1 + hydrogen atom, [H]; 479
C-H: O=S(=O)(O)OCc1c[c]c(F)cc1 + hydrogen atom, [H]; 485

**CN(C)CC=CCF**

C-N: methyl radical, [CH3] + C[N]CC=CCF; 330
C-N: C[N]C + [CH2]C=CCF; 273
C-C: [CH2]N(C)C + [CH]=CCF; 392
C-C: [CH]=CCN(C)C + [CH2]F; 430
C-F: [CH2]C=CCN(C)C + fluorine atom, [F]; 408
C-H: [CH2]N(C)CC=CCF + hydrogen atom, [H]; 388
C-H: CN(C)[CH]C=CCF + hydrogen atom, [H]; 328
C-H: CN(C)C[C]=CCF + hydrogen atom, [H]; 459
C-H: CN(C)CC=[C]CF + hydrogen atom, [H]; 462
C-H: CN(C)CC=C[CH]F + hydrogen atom, [H]; 354

**C=Cc1cc(C)nc(C(=O)OC)c1**

C-C: C=Cc1c[c]nc(C(=O)OC)c1 + methyl radical, [CH3]; 419
C-C: C=Cc1c[c]nc(C)c1 + CO[C]=O; 419
C-O: C=Cc1cc(C)nc([C]=O)c1 + methoxy radical, C[O]; 420
C-H: [CH]=Cc1cc(C)nc(C(=O)OC)c1 + hydrogen atom, [H]; 464
C-H: C=[C]c1cc(C)nc(C(=O)OC)c1 + hydrogen atom, [H]; 435
C-H: C=Cc1[c]c(C)nc(C(=O)OC)c1 + hydrogen atom, [H]; 471
C-H: [CH2]c1cc(C=C)cc(C(=O)OC)n1 + hydrogen atom, [H]; 381
C-H: [CH2]OC(=O)c1cc(C=C)cc(C)n1 + hydrogen atom, [H]; 414
C-H: C=Cc1[c]c(C(=O)OC)nc(C)c1 + hydrogen atom, [H]; 480

**Fc1c[nH]c2cc(Cc3ccccc3)ccc12**

C-F: fluorine atom, [F] + [c]1c[nH]c2cc(Cc3ccccc3)ccc12; 533
C-C: Fc1c[nH]c2c[c]ccc12 + benzyl radical, [CH2]c1ccccc1; 381
C-C: [CH2]c1ccc2c(F)c[nH]c2c1 + phenyl radical, [c]1ccccc1; 375
C-H: Fc1[c][nH]c2cc(Cc3ccccc3)ccc12 + hydrogen atom, [H]; 505
N-H: FC1=C[N]c2cc(Cc3ccccc3)ccc21 + hydrogen atom, [H]; 366
C-H: Fc1c[nH]c2[c]c(Cc3ccccc3)ccc12 + hydrogen atom, [H]; 476
C-H: Fc1c[nH]c2cc([CH]c3ccccc3)ccc12 + hydrogen atom, [H]; 344
C-H: Fc1c[nH]c2cc(Cc3[c]cccc3)ccc12 + hydrogen atom, [H]; 471
C-H: Fc1c[nH]c2cc(Cc3c[c]ccc3)ccc12 + hydrogen atom, [H]; 470
C-H: Fc1c[nH]c2cc(Cc3cc[c]cc3)ccc12 + hydrogen atom, [H]; 472
C-H: Fc1c[nH]c2cc(Cc3ccccc3)[c]cc12 + hydrogen atom, [H]; 475
C-H: Fc1c[nH]c2cc(Cc3ccccc3)c[c]c12 + hydrogen atom, [H]; 476

**O=CN1CCN(O)CC1**

C-N: formyl radical, [CH]=O + ON1CC[N]CC1; 394
N-O: O=CN1CC[N]CC1 + hydroxyl radical, [OH]; 265
C-H: O=[C]N1CCN(O)CC1 + hydrogen atom, [H]; 395
C-H: O=CN1[CH]CN(O)CC1 + hydrogen atom, [H]; 399
C-H: O=CN1C[CH]N(O)CC1 + hydrogen atom, [H]; 403
O-H: [O]N1CCN(C=O)CC1 + hydrogen atom, [H]; 317

**CC(=O)OCNC(=O)NCC=O**

C-C: methyl radical, [CH3] + O=[C]OCNC(=O)NCC=O; 396
C-O: acetyl radical, C[C]=O + [O]CNC(=O)NCC=O; 423
C-O: CC([O])=O + [CH2]NC(=O)NCC=O; 365
C-N: [CH2]OC(C)=O + [NH]C(=O)NCC=O; 401
C-N: CC(=O)OC[NH] + O=[C]NCC=O; 410
C-N: CC(=O)OCN[C]=O + [NH]CC=O; 405
C-N: CC(=O)OCNC([NH])=O + [CH2]C=O; 360
C-C: [CH2]NC(=O)NCOC(C)=O + formyl radical, [CH]=O; 328
C-H: [CH2]C(=O)OCNC(=O)NCC=O + hydrogen atom, [H]; 416
C-H: CC(=O)O[CH]NC(=O)NCC=O + hydrogen atom, [H]; 418
N-H: CC(=O)OC[N]C(=O)NCC=O + hydrogen atom, [H]; 446
N-H: CC(=O)OCNC(=O)[N]CC=O + hydrogen atom, [H]; 443
C-H: CC(=O)OCNC(=O)N[CH]C=O + hydrogen atom, [H]; 331
C-H: CC(=O)OCNC(=O)NC[C]=O + hydrogen atom, [H]; 377